Conformers (computed, gas phase, atoms numbered as in the SMILES, hydrogens last, machine-learned potential, ±0.4 kJ/mol)

CC(=O)O[C@H](F)CC1CCC1:

| conformer | shape | ΔE (kJ/mol) |
| --- | --- | --- |
| 1 | C1-C2-O4-C5 176°; C2-O4-C5-F6 -83°; O4-C5-C7-C8 -67°; C5-C7-C8-C9 -66° | 0.0 |
| 2 | C1-C2-O4-C5 178°; C2-O4-C5-F6 -82°; O4-C5-C7-C8 -179°; C5-C7-C8-C9 173° | 0.4 |
| 3 | C1-C2-O4-C5 177°; C2-O4-C5-F6 -82°; O4-C5-C7-C8 179°; C5-C7-C8-C9 -74° | 1.8 |
| 4 | C1-C2-O4-C5 177°; C2-O4-C5-F6 -150°; O4-C5-C7-C8 -178°; C5-C7-C8-C9 171° | 4.3 |
| 5 | C1-C2-O4-C5 -179°; C2-O4-C5-F6 -158°; O4-C5-C7-C8 53°; C5-C7-C8-C9 -75° | 5.2 |

CC(=O)O[C@H](F)CCCO:

| conformer | shape | ΔE (kJ/mol) |
| --- | --- | --- |
| 1 | C1-C2-O4-C5 177°; C2-O4-C5-F6 -159°; O4-C5-C7-C8 -161°; C5-C7-C8-C9 64°; C7-C8-C9-O10 52°; hydrogen bond O10-H···O3 2.10 Å | 0.0 |
| 2 | C1-C2-O4-C5 177°; C2-O4-C5-F6 -82°; O4-C5-C7-C8 -65°; C5-C7-C8-C9 -178°; C7-C8-C9-O10 179° | 3.5 |

CC(=O)O[C@H](F)C[SiH3]:

| conformer | shape | ΔE (kJ/mol) |
| --- | --- | --- |
| 1 | C1-C2-O4-C5 176°; C2-O4-C5-F6 -81°; O4-C5-C7-Si8 -58° | 0.0 |
| 2 | C1-C2-O4-C5 177°; C2-O4-C5-F6 -81°; O4-C5-C7-Si8 172° | 1.9 |
| 3 | C1-C2-O4-C5 178°; C2-O4-C5-F6 -140°; O4-C5-C7-Si8 -65° | 3.6 |
| 4 | C1-C2-O4-C5 180°; C2-O4-C5-F6 -160°; O4-C5-C7-Si8 46° | 5.4 |
| 5 | C1-C2-O4-C5 178°; C2-O4-C5-F6 -154°; O4-C5-C7-Si8 172° | 5.4 |

17
CC(=O)O[C@H](F)C[SiH3] conformer 1, 0.0 kJ/mol
C -2.6518 -0.4107 -0.9136
C -1.2647 -0.0107 -1.3046
O -0.9514 0.6182 -2.2743
O -0.3649 -0.4675 -0.3818
C 0.9918 -0.2332 -0.6754
F 1.3970 -1.2002 -1.5648
C 1.7751 -0.3406 0.6012
Si 1.2048 0.8563 1.9332
H -3.3640 0.0467 -1.5903
H -2.8496 -0.1099 0.1125
H -2.7346 -1.4948 -0.9632
H 1.0966 0.7239 -1.1815
H 2.8251 -0.1535 0.3732
H 1.6968 -1.3646 0.9701
H 1.0406 2.2020 1.3467
H -0.0761 0.4268 2.5200
H 2.2293 0.9118 2.9925

17
CC(=O)O[C@H](F)C[SiH3] conformer 2, 1.9 kJ/mol
C -0.3989 -3.2697 -0.0867
C 0.2048 -2.0214 0.4754
O 1.0269 -1.9600 1.3447
O -0.3063 -0.9232 -0.1567
C 0.1265 0.3222 0.3328
F -0.6278 0.6094 1.4501
C -0.1072 1.3716 -0.7160
Si 0.2184 3.1202 -0.1043
H -0.1520 -3.3483 -1.1435
H -1.4817 -3.2192 -0.0028
H -0.0165 -4.1285 0.4520
H 1.1604 0.2465 0.6621
H 0.5466 1.1631 -1.5645
H -1.1365 1.2888 -1.0694
H 0.2094 4.0270 -1.2679
H -0.8119 3.5480 0.8553
H 1.5459 3.1737 0.5393

17
CC(=O)O[C@H](F)C[SiH3] conformer 3, 3.6 kJ/mol
C 0.0271 -2.3314 -1.4275
C -0.1930 -1.4499 -0.2392
O 0.2434 -1.6342 0.8667
O -0.9361 -0.3701 -0.5758
C -1.2622 0.5265 0.4743
F -2.5598 0.8881 0.2278
C -0.3749 1.7380 0.4402
Si 1.4523 1.4347 0.7752
H 0.6556 -1.8045 -2.1439
H -0.9200 -2.5503 -1.9136
H 0.5180 -3.2444 -1.1109
H -1.2358 -0.0050 1.4221
H -0.4809 2.2070 -0.5403
H -0.7447 2.4482 1.1825
H 2.0209 0.5169 -0.2294
H 2.1322 2.7397 0.6638
H 1.6579 0.8906 2.1280

17
CC(=O)O[C@H](F)C[SiH3] conformer 4, 5.4 kJ/mol
C -2.3001 1.3873 0.4332
C -1.5856 0.2265 -0.1840
O -1.7650 -0.2095 -1.2909
O -0.6731 -0.2845 0.6727
C 0.0655 -1.4021 0.1967
F 0.5334 -1.9965 1.3324
C 1.2179 -0.9799 -0.6768
Si 2.2500 0.4355 0.0112
H -3.0551 1.7514 -0.2537
H -1.5813 2.1749 0.6513
H -2.7542 1.0840 1.3733
H -0.6153 -2.0934 -0.2944
H 1.8498 -1.8540 -0.8418
H 0.8159 -0.6858 -1.6479
H 3.4344 0.5926 -0.8544
H 2.6852 0.1612 1.3910
H 1.4775 1.6925 -0.0177

CC(=O)O[C@H](F)Cc1ccc([N+](=O)[O-])cc1:

| conformer | shape | ΔE (kJ/mol) |
| --- | --- | --- |
| 1 | C1-C2-O4-C5 179°; C2-O4-C5-F6 -86°; O4-C5-C7-C8 -67°; C5-C7-C8-C9 -89°; C10-C11-N12-O13 -1° | 0.0 |
| 2 | C1-C2-O4-C5 178°; C2-O4-C5-F6 -86°; O4-C5-C7-C8 -66°; C5-C7-C8-C9 96°; C10-C11-N12-O13 0° | 0.0 |
| 3 | C1-C2-O4-C5 176°; C2-O4-C5-F6 -83°; O4-C5-C7-C8 -179°; C5-C7-C8-C9 -81°; C10-C11-N12-O13 180° | 2.1 |
| 4 | C1-C2-O4-C5 176°; C2-O4-C5-F6 -81°; O4-C5-C7-C8 56°; C5-C7-C8-C9 -95°; C10-C11-N12-O13 1° | 2.2 |

CC(=O)O[C@H](N)CC(F)(F)F:

| conformer | shape | ΔE (kJ/mol) |
| --- | --- | --- |
| 1 | C1-C2-O4-C5 -178°; C2-O4-C5-N6 -74°; O4-C5-N6-H16 -56°; O4-C5-C7-C8 -62°; C5-C7-C8-F9 -166° | 0.0 |
| 2 | C1-C2-O4-C5 177°; C2-O4-C5-N6 61°; O4-C5-N6-H16 -61°; O4-C5-C7-C8 -51°; C5-C7-C8-F9 -48°; hydrogen bond N6-H···O3 2.28 Å | 3.5 |
| 3 | C1-C2-O4-C5 178°; C2-O4-C5-N6 -70°; O4-C5-N6-H16 83°; O4-C5-C7-C8 -165°; C5-C7-C8-F9 -65° | 8.0 |
| 4 | C1-C2-O4-C5 179°; C2-O4-C5-N6 -156°; O4-C5-N6-H16 -60°; O4-C5-C7-C8 -178°; C5-C7-C8-F9 46° | 8.1 |
| 5 | C1-C2-O4-C5 -177°; C2-O4-C5-N6 60°; O4-C5-N6-H16 62°; O4-C5-C7-C8 -155°; C5-C7-C8-F9 172° | 9.3 |

19
CC(=O)O[C@H](N)CC(F)(F)F conformer 1, 0.0 kJ/mol
C 0.0806 -2.4474 1.5870
C -0.1975 -0.9791 1.4861
O -0.4214 -0.2424 2.4142
O -0.1772 -0.5673 0.2039
C -0.4040 0.8565 0.0134
N -1.7524 1.2615 0.2152
C 0.0190 1.1546 -1.4104
C 1.4741 0.8891 -1.7028
F 1.8234 1.4538 -2.8669
F 1.7660 -0.4093 -1.7985
F 2.2709 1.4068 -0.7578
H 1.0247 -2.6771 1.0986
H 0.1113 -2.7374 2.6308
H -0.7019 -2.9990 1.0692
H 0.2245 1.3805 0.7285
H -2.3887 0.7470 -0.3781
H -2.0171 1.1289 1.1807
H -0.5736 0.5705 -2.1138
H -0.1605 2.2099 -1.5995

19
CC(=O)O[C@H](N)CC(F)(F)F conformer 2, 3.5 kJ/mol
C 2.0773 -0.3851 1.7907
C 0.6815 -0.1560 1.2988
O -0.3120 -0.6582 1.7675
O 0.6738 0.6881 0.2538
C -0.6089 0.9732 -0.3853
N -1.5826 1.5801 0.4529
C -1.1909 -0.2706 -1.0418
C -0.2377 -0.9870 -1.9604
F 0.3750 -0.1453 -2.8043
F 0.7206 -1.6509 -1.3018
F -0.8904 -1.8871 -2.7055
H 2.6591 -0.8539 0.9994
H 2.0521 -1.0242 2.6656
H 2.5468 0.5669 2.0278
H -0.3138 1.6831 -1.1526
H -1.8038 0.9836 1.2376
H -1.2683 2.4764 0.7936
H -2.0407 0.0459 -1.6422
H -1.5369 -0.9789 -0.2939

19
CC(=O)O[C@H](N)CC(F)(F)F conformer 3, 8.0 kJ/mol
C 1.6372 1.8530 -2.1790
C 1.4893 0.7587 -1.1678
O 2.3594 -0.0028 -0.8276
O 0.2360 0.7137 -0.6765
C 0.0077 -0.3478 0.2738
N 0.0396 -1.6104 -0.4060
C -1.3677 -0.0442 0.8366
C -1.6937 -0.7950 2.0983
F -1.7602 -2.1236 1.9063
F -0.7828 -0.5870 3.0557
F -2.8781 -0.4143 2.5845
H 2.6865 1.9844 -2.4164
H 1.2096 2.7775 -1.7999
H 1.0895 1.5762 -3.0781
H 0.7756 -0.2428 1.0423
H 0.9933 -1.9266 -0.5105
H -0.4876 -2.3099 0.0944
H -2.1295 -0.2741 0.0936
H -1.4241 1.0150 1.0763

19
CC(=O)O[C@H](N)CC(F)(F)F conformer 4, 8.1 kJ/mol
C -1.8410 2.5081 0.7236
C -0.6013 1.6851 0.5409
O 0.4346 1.8430 1.1364
O -0.7908 0.7179 -0.3783
C 0.3598 -0.1428 -0.6583
N 0.2358 -0.7153 -1.9452
C 0.3988 -1.1917 0.4388
C 1.5646 -2.1434 0.3433
F 2.7164 -1.5022 0.1207
F 1.4179 -3.0541 -0.6209
F 1.7027 -2.8182 1.4946
H -2.6275 1.8821 1.1410
H -1.6301 3.3318 1.3957
H -2.1894 2.8789 -0.2372
H 1.2466 0.4833 -0.6154
H -0.5967 -1.2799 -2.0346
H 0.2399 -0.0134 -2.6697
H 0.4769 -0.6868 1.3986
H -0.5170 -1.7823 0.4260

CC(=O)O[C@H](N)CN:

| conformer | shape | ΔE (kJ/mol) |
| --- | --- | --- |
| 1 | C1-C2-O4-C5 177°; C2-O4-C5-N6 -154°; O4-C5-N6-H13 -68°; O4-C5-C7-N8 64°; C5-C7-N8-H17 -74° | 0.0 |
| 2 | C1-C2-O4-C5 179°; C2-O4-C5-N6 -156°; O4-C5-N6-H13 -56°; O4-C5-C7-N8 -174°; C5-C7-N8-H17 70° | 1.5 |
| 3 | C1-C2-O4-C5 176°; C2-O4-C5-N6 -134°; O4-C5-N6-H13 -57°; O4-C5-C7-N8 -56°; C5-C7-N8-H17 63° | 4.6 |
| 4 | C1-C2-O4-C5 179°; C2-O4-C5-N6 -160°; O4-C5-N6-H13 -59°; O4-C5-C7-N8 74°; C5-C7-N8-H17 -149° | 4.9 |
| 5 | C1-C2-O4-C5 -177°; C2-O4-C5-N6 61°; O4-C5-N6-H13 57°; O4-C5-C7-N8 99°; C5-C7-N8-H17 -54°; hydrogen bond N8-H···O3 2.15 Å | 9.4 |

18
CC(=O)O[C@H](N)CN conformer 1, 0.0 kJ/mol
C -1.5858 2.3031 0.3754
C -0.5827 1.4743 -0.3737
O 0.2286 1.9097 -1.1537
O -0.7098 0.1727 -0.0693
C 0.1743 -0.7615 -0.7929
N -0.4217 -2.0430 -0.8403
C 1.4986 -0.8119 -0.0585
N 1.2911 -1.3604 1.2808
H -1.5030 2.1108 1.4428
H -2.5901 2.0194 0.0673
H -1.4161 3.3531 0.1666
H 0.3025 -0.3524 -1.7913
H -0.4518 -2.4454 0.0866
H -1.3478 -2.0161 -1.2387
H 2.1540 -1.4838 -0.6096
H 1.9402 0.1868 -0.0713
H 0.8419 -0.6722 1.8701
H 2.1776 -1.5831 1.7097

18
CC(=O)O[C@H](N)CN conformer 2, 1.5 kJ/mol
C 0.3792 -2.8113 1.0013
C 0.7085 -1.4871 0.3781
O 1.6656 -1.2699 -0.3228
O -0.2010 -0.5539 0.7111
C 0.0321 0.7881 0.1793
N -0.6127 1.7493 1.0047
C -0.5148 0.8456 -1.2386
N -0.2365 2.0894 -1.9341
H -0.6483 -3.0841 0.7735
H 0.4690 -2.7334 2.0832
H 1.0636 -3.5644 0.6279
H 1.1065 0.9584 0.1826
H -1.5984 1.5428 1.0964
H -0.2068 1.7872 1.9279
H -0.0968 0.0192 -1.8093
H -1.5965 0.6974 -1.1869
H 0.7504 2.1568 -2.1433
H -0.4631 2.8700 -1.3311

18
CC(=O)O[C@H](N)CN conformer 3, 4.6 kJ/mol
C -1.8322 0.0160 -2.0195
C -0.7093 0.5489 -1.1780
O -0.3816 1.7078 -1.1213
O -0.1047 -0.4463 -0.5041
C 1.0685 -0.1039 0.3024
N 2.1149 -1.0394 0.0827
C 0.6465 -0.1135 1.7636
N -0.4732 0.7410 2.1100
H -1.4144 -0.5552 -2.8469
H -2.4555 -0.6564 -1.4354
H -2.4179 0.8420 -2.4064
H 1.3852 0.8887 -0.0072
H 1.8147 -1.9813 0.2924
H 2.4517 -1.0133 -0.8679
H 0.3970 -1.1400 2.0414
H 1.5156 0.1747 2.3531
H -1.3067 0.4375 1.6251
H -0.2986 1.6929 1.8159

18
CC(=O)O[C@H](N)CN conformer 4, 4.9 kJ/mol
C -0.6227 -1.9873 -2.0171
C -0.9436 -0.8309 -1.1163
O -2.0501 -0.5453 -0.7254
O 0.1620 -0.1453 -0.7958
C -0.0322 1.0250 0.0631
N 1.0904 1.8846 -0.0623
C -0.1996 0.5818 1.5068
N 1.0808 0.1590 2.0691
H 0.1123 -2.6303 -1.5379
H -0.1853 -1.6194 -2.9428
H -1.5293 -2.5426 -2.2279
H -0.9352 1.5230 -0.2807
H 1.9270 1.3790 0.1997
H 1.1960 2.2149 -1.0101
H -0.6507 1.4144 2.0519
H -0.9039 -0.2458 1.5325
H 0.9480 -0.5652 2.7578
H 1.5361 0.9304 2.5353